# Enthalpies of isomers, computed (gas phase, 298.15 K, ±0.011 eV)

## C13H16N3O6P

isomer	relative enthalpy (eV)
CC(=O)[C@H](/C=C\C1CC1)[P@@](C)c1nn(C(=O)O)nc1OC(=O)O	0.078
CC(=O)[C@H](/C=C/C1CC1)[P@@](C)c1nn(C(=O)O)nc1OC(=O)O	0.071
CC(=O)[C@H](/C=C/C1CC1)[P@](C)c1nn(C(=O)O)nc1OC(=O)O	0.044
CC(=O)[C@H](/C=C\C1CC1)[P@](C)c1nn(C(=O)O)nc1OC(=O)O	0.000

## C7H11FO2

isomer	relative enthalpy (eV)
CC(C)[C@H]1C(=O)OC[C@@H]1F	0.009
CC(C)[C@H]1C(=O)OC[C@H]1F	0.000

## C9H10N2O

isomer	relative enthalpy (eV)
NCC(=O)/C=C\c1ccncc1	0.192
NCC(=O)/C=C/c1ccncc1	0.000

## C15H13NO

isomer	relative enthalpy (eV)
C=C/C=C(\C(=O)c1ccc(C#N)cc1)C1CC1	0.033
C=C/C=C(/C(=O)c1ccc(C#N)cc1)C1CC1	0.000